Reaction enthalpies from bond strengths (calculated, gas phase, 298.15 K, bond dissociation enthalpies in kcal/mol, ±0.5 kcal/mol)

CC(=O)SCC#N + [H][H] → C + N#CCSC=O; broken C-C in CC(=O)SCC#N 85.6, H-H in [H][H] 104.1; formed C-H in C 104.7, C-H in N#CCSC=O 89.4; ΔH 189.7 - 194.1 = -4.4 kcal/mol

COCC(C)COC + OO → COCC(C)C(O)OC + O; broken C-H in COCC(C)COC 95.6, O-O in OO 50.1; formed C-O in COCC(C)C(O)OC 101.8, H-O in O 118.6; ΔH 145.7 - 220.4 = -74.7 kcal/mol

O=C(CCO)N=CBr + Br → OCCBr + O=CN=CBr; broken C-C in O=C(CCO)N=CBr 76.9, Br-H in Br 87.2; formed C-Br in OCCBr 72.4, C-H in O=CN=CBr 78.5; ΔH 164.1 - 150.9 = 13.2 kcal/mol